A relaxed molecule: computed positions (Å); atoms in the order of the SMILES, hydrogens last

**CS(=O)(=O)C/C=C/Oc1ccccc1**

Bonds of each atom but hydrogen, with their lengths:
C1: S2 1.766, H15 1.087, H16 1.086, H17 1.087
S2: C1 1.766, O3 1.437, O4 1.434, C5 1.791
O3: S2 1.437
O4: S2 1.434
C5: S2 1.791, C6 1.492, H18 1.091, H19 1.088
C6: C5 1.492, C7 1.332, H20 1.081
C7: C6 1.332, O8 1.360, H21 1.084
O8: C7 1.360, C9 1.378
C9: O8 1.378, C10 1.390, C14 1.390
C10: C9 1.390, C11 1.394, H22 1.082
C11: C10 1.394, C12 1.389, H23 1.081
C12: C11 1.389, C13 1.393, H24 1.080
C13: C12 1.393, C14 1.387, H25 1.080
C14: C9 1.390, C13 1.387, H26 1.079

Angles: C1–S2–O3 108°, C1–S2–O4 108°, C1–S2–C5 104°, O3–S2–O4 120°, O3–S2–C5 108°, O4–S2–C5 108°, S2–C5–C6 113°, C5–C6–C7 121°, C6–C7–O8 122°, C7–O8–C9 116°, O8–C9–C10 122°, O8–C9–C14 116°, C10–C9–C14 121°, C9–C10–C11 119°, C10–C11–C12 121°, C11–C12–C13 120°, C12–C13–C14 120°, C9–C14–C13 119°

Positions:
C1 3.074 2.002 -0.261
S2 1.598 2.685 -0.949
O3 0.563 2.581 0.042
O4 1.914 3.960 -1.523
C5 1.187 1.571 -2.290
C6 0.996 0.166 -1.827
C7 -0.144 -0.209 -1.249
O8 -0.336 -1.480 -0.806
C9 -1.113 -1.616 0.324
C10 -1.251 -0.598 1.260
C11 -2.037 -0.826 2.388
C12 -2.659 -2.052 2.583
C13 -2.494 -3.065 1.641
C14 -1.724 -2.851 0.507
H15 3.343 2.656 0.565
H16 3.855 2.002 -1.016
H17 2.864 0.999 0.103
H18 0.274 2.016 -2.688
H19 1.971 1.676 -3.037
H20 1.815 -0.535 -1.902
H21 -0.980 0.468 -1.118
H22 -0.746 0.350 1.126
H23 -2.150 -0.037 3.118
H24 -3.264 -2.221 3.461
H25 -2.971 -4.023 1.786
H26 -1.588 -3.620 -0.238